Conformers, computed (isolated molecules, atoms numbered as in the SMILES, hydrogens last, ±0.1 kcal/mol)

C(=N/[C@@]12CCCC[C@@H]1NCOC2)/[C@@H]1CC[C@@H]2CC[C@H]2C1:

conformer  shape                                   ΔE (kcal/mol)
1          C1-N2-C3-C4 62°; N2-C1-C13-C14 -117°    0.00
2          C1-N2-C3-C4 -179°; N2-C1-C13-C14 -124°  0.99
3          C1-N2-C3-C4 30°; N2-C1-C13-C14 -154°    2.07
4          C1-N2-C3-C4 172°; N2-C1-C13-C14 -120°   5.12
5          C1-N2-C3-C4 63°; N2-C1-C13-C14 -125°    6.29

C(=N/[C@@]12CCCC[C@H]1SCOC2)/[C@@]12CCCCC[C@H]1CCO2:

conformer  shape                                                                                                                                                    ΔE (kcal/mol)
1          C1-N2-C3-C4 84°; N2-C1-C13-C14 84°; N2 on C3 axial; C12 on C3 equatorial; S9 on C8 equatorial; N2 on C3 axial; C4 on C3 equatorial; C7 on C8 equatorial  0.00
2          C1-N2-C3-C4 80°; N2-C1-C13-C14 90°                                                                                                                       1.52

C(=N\[C@@]12CCCC[C@@H]1SCOC2)/[C@@]12CCCCC[C@H]1CCO2:

conformer  shape                                                                                                                                                  ΔE (kcal/mol)
1          C1-N2-C3-C4 115°; N2-C1-C13-C14 138°; N2 on C3 equatorial; C12 on C3 axial; S9 on C8 equatorial; N2 on C3 axial; C4 on C3 equatorial; C7 on C8 axial   0.00
2          C1-N2-C3-C4 113°; N2-C1-C13-C14 -161°; N2 on C3 equatorial; C12 on C3 axial; S9 on C8 equatorial; N2 on C3 axial; C4 on C3 equatorial; C7 on C8 axial  0.43
3          C1-N2-C3-C4 117°; N2-C1-C13-C14 -23°; N2 on C3 equatorial; C12 on C3 axial; S9 on C8 equatorial; N2 on C3 axial; C4 on C3 equatorial; C7 on C8 axial   1.34
4          C1-N2-C3-C4 175°; N2-C1-C13-C14 8°                                                                                                                     4.42

C(=N\[C@@]12CCCC[C@@H]1SCOC2)/[C@]12CCCCC[C@@H]1CCO2:

conformer  shape                                                                                                                                                ΔE (kcal/mol)
1          C1-N2-C3-C4 34°; N2-C1-C13-C14 147°; N2 on C3 axial; C12 on C3 equatorial; S9 on C8 axial; N2 on C3 equatorial; C4 on C3 axial; C7 on C8 equatorial  0.00
2          C1-N2-C3-C4 29°; N2-C1-C13-C14 -3°; N2 on C3 axial; C12 on C3 equatorial; S9 on C8 axial; N2 on C3 equatorial; C4 on C3 axial; C7 on C8 equatorial   0.92
3          C1-N2-C3-C4 -162°; N2-C1-C13-C14 1°; N2 on C3 axial; C12 on C3 equatorial; S9 on C8 axial; N2 on C3 equatorial; C4 on C3 axial; C7 on C8 equatorial  1.72